# Computed geometry (gas phase, Å, at the energy minimum)

## CC(=O)O/C=C\C=N\CC(=O)O, C7H9NO4

Rotational constants (GHz): 2.789, 0.276, 0.258

21
C7H9NO4
O -2.0514 1.3843 3.7772
H 1.1480 -0.4682 -3.9012
C -2.6351 1.8562 2.6694
C 1.4424 -1.3738 -0.1161
C -2.4211 1.0019 1.4275
O -3.2946 2.8564 2.6603
N -1.3661 0.0344 1.6454
H 0.6210 -1.6546 1.7745
C 2.3524 -1.0083 -2.2403
H 2.2567 -2.0742 -0.0169
H -1.5642 0.5846 3.5137
H -3.3606 0.4702 1.2607
C 0.5408 -1.1233 0.8382
H 2.1219 0.8425 -3.2522
C -0.5455 -0.1746 0.6901
H 2.9041 -0.4453 -4.2043
O 1.3722 -0.7222 -1.3201
H -2.2502 1.6650 0.5769
O 3.2402 -1.7819 -2.0315
C 2.1232 -0.2193 -3.4881
H -0.6344 0.3502 -0.2631

## CC(=O)O/C=C/C=N\CCl, C6H8ClNO2

Rotational constants (GHz): 2.773, 0.392, 0.356

18
C6H8ClNO2
H 0.5662 1.1383 0.5364
H -1.6742 -2.5801 2.5041
C -0.9723 -2.4852 0.5050
H 1.4171 4.4568 -0.8616
C -0.3046 -0.4760 -0.4800
H 0.0213 1.0235 -2.5441
O -1.3133 -2.9323 -0.5511
C 0.3548 1.5215 -1.6363
Cl 2.7799 2.7994 0.0539
C -1.0471 -3.1636 1.8335
N 0.8124 2.7075 -1.7857
H -1.4560 -4.1589 1.7062
O -0.4401 -1.2265 0.6526
C 0.2250 0.7486 -0.4112
C 1.2271 3.4221 -0.6061
H -0.6453 -0.9446 -1.3923
H 0.5020 3.3644 0.2048
H -0.0529 -3.2150 2.2719

## CC(=O)O/C=C\C=N\CCl, C6H8ClNO2

Rotational constants (GHz): 3.053, 0.340, 0.319

18
C6H8ClNO2
H 1.8153 -1.2664 -1.4628
H -2.3077 -2.0420 -3.1881
H -0.3048 0.7662 0.9283
C 0.3239 2.1519 2.9124
C 1.6279 0.0119 0.2431
H -2.3090 -0.3868 -2.5298
O -0.1555 -0.7240 -1.0992
N 1.2678 1.4288 2.1078
H -0.6957 2.1293 2.5227
H 2.6873 0.0173 0.4488
C -0.5345 -1.4930 -2.1701
C 1.1849 -0.6927 -0.8020
H 0.6617 3.1748 3.0420
Cl 0.2590 1.4364 4.5483
C -2.0163 -1.4193 -2.3509
O 0.2384 -2.1159 -2.8383
H -2.5123 -1.7512 -1.4414
C 0.7697 0.7747 1.1292

## CC(=O)O/C=C/C=N\CF, C6H8FNO2

Rotational constants (GHz): 3.995, 0.464, 0.418

18
C6H8FNO2
C 2.5767 2.2897 1.7493
H 0.4571 1.3134 -0.0261
C 0.5844 0.3482 0.4331
N 2.4018 0.9198 2.0398
H 3.6084 2.4454 1.4380
C -1.8660 -1.6419 -1.2250
C 1.5716 0.1274 1.4857
C -0.1646 -0.6933 0.0623
C -2.8235 -1.3125 -2.3241
H 2.3721 2.8611 2.6534
F 1.7732 2.8356 0.7442
H 1.5985 -0.8949 1.8608
O -1.7489 -2.6975 -0.6718
H -2.2655 -1.0870 -3.2309
H -3.3977 -0.4275 -2.0607
H -0.0921 -1.6849 0.4854
H -3.4800 -2.1579 -2.4924
O -1.1056 -0.5431 -0.9211

## CC(=O)O/C=C\C=N/CF, C6H8FNO2

Rotational constants (GHz): 4.250, 0.482, 0.435

18
C6H8FNO2
H 1.5227 1.0861 -1.1780
H 1.3664 -2.8498 3.1581
C 1.0482 -0.1339 0.5139
C -0.6831 1.3434 -2.2469
O -0.4985 0.6266 -1.0941
C 0.0024 -0.8424 1.2504
C 0.7819 0.5546 -0.6015
H 2.0681 -0.1532 0.8539
C -2.1232 1.3010 -2.6458
N 0.0631 -1.5274 2.3251
H -2.7464 1.6242 -1.8152
F 2.4167 -1.2164 2.6753
O 0.2033 1.9022 -2.8258
H -2.2771 1.9384 -3.5084
C 1.2107 -1.7732 3.1088
H 1.0298 -1.3797 4.1081
H -2.3977 0.2753 -2.8860
H -0.9871 -0.7760 0.8081

## CC(=O)O/C=C\C=N\CF, C6H8FNO2

Rotational constants (GHz): 2.980, 0.512, 0.439

18
C6H8FNO2
H -1.7225 -1.4926 3.7708
C -0.3392 -0.6415 -1.4019
H -1.9681 -1.7331 -0.7150
N -1.9571 -1.0472 1.7840
C -1.1813 -1.0443 -0.4468
C -1.8713 -0.6205 3.1360
H 2.0649 2.4219 -1.1975
H 3.1800 1.8483 -2.4650
H -0.3125 0.0759 1.2185
C 1.5005 0.6020 -2.1348
O 0.6760 0.2358 -1.1048
H -0.3864 -0.9569 -2.4321
H -2.7982 -0.1166 3.4054
H 3.1338 1.0688 -0.8632
O 1.3746 0.1992 -3.2553
C -1.1053 -0.6132 0.9387
C 2.5439 1.5511 -1.6397
F -0.8317 0.2631 3.4029